Distorted molecules: computed positions (Å) and forces (eV/Å, ±0.009); atoms in the order of the SMILES, hydrogens last

## C[S@@](=O)[C@H]1C[C@H]1OC(F)(F)F

Energy above the relaxed shape: 11.273 eV

Positions:
C1 -1.191 -2.123 -0.063
S2 0.102 -1.902 1.330
O3 1.328 -1.817 0.717
C4 -0.442 0.171 1.305
C5 0.465 0.898 1.332
C6 -0.436 1.082 0.028
O7 0.252 0.467 -0.959
C8 0.809 1.311 -1.715
F9 1.949 1.726 -1.332
F10 1.269 0.806 -2.946
F11 0.419 2.245 -2.164
H12 -0.967 -3.276 -0.451
H13 -0.908 -1.745 -1.113
H14 -2.213 -1.950 0.062
H15 -1.516 0.238 2.039
H16 0.684 1.763 2.224
H17 1.528 0.434 1.461
H18 -0.954 1.812 0.219

Forces:
C1 3.517 -3.864 -3.271
S2 -8.230 2.608 0.490
O3 6.734 -0.247 -2.628
C4 -20.217 -13.757 1.627
C5 18.364 14.815 4.579
C6 7.077 -9.688 5.096
O7 -2.988 -1.605 -1.371
C8 10.586 -10.486 -1.851
F9 6.276 0.137 5.571
F10 -0.189 -4.969 -1.156
F11 -13.488 17.335 -4.932
H12 -1.079 2.234 1.624
H13 0.130 0.670 2.036
H14 -1.472 0.172 0.939
H15 3.090 -0.210 -2.162
H16 -1.187 -1.655 -2.407
H17 -1.252 0.609 -1.792
H18 -5.674 7.903 -0.394

## N#Cc1ccc(CC(=O)NO)cc1

Energy above the relaxed shape: 1.903 eV

Positions:
N1 1.265 -2.895 -4.209
C2 0.990 -2.288 -3.123
C3 0.567 -1.760 -2.029
C4 -0.728 -1.297 -1.794
C5 -1.052 -0.658 -0.642
C6 -0.041 -0.469 0.404
C7 -0.368 0.193 1.748
C8 -0.930 1.619 1.483
O9 -1.936 1.920 0.916
N10 -0.085 2.518 2.059
O11 -0.338 3.850 1.594
C12 1.252 -0.959 0.218
C13 1.583 -1.517 -1.056
H14 -1.484 -1.398 -2.549
H15 -2.014 -0.320 -0.445
H16 0.406 0.154 2.516
H17 -1.264 -0.342 2.144
H18 0.948 2.404 1.998
H19 -1.103 3.738 1.107
H20 1.906 -0.727 0.971
H21 2.589 -1.973 -1.152

Forces:
N1 -1.620 4.133 7.198
C2 3.254 -7.467 -13.723
C3 0.107 3.495 6.691
C4 -0.381 0.075 -0.487
C5 2.758 0.109 2.433
C6 -0.598 -0.442 -0.514
C7 -2.621 -0.361 -1.115
C8 2.770 -1.762 1.393
O9 -1.161 0.243 -0.662
N10 0.961 1.945 -0.679
O11 2.901 0.071 2.253
C12 -2.348 0.148 -3.341
C13 -0.131 -0.766 1.802
H14 -0.103 -0.220 -0.285
H15 -1.532 0.589 0.135
H16 0.095 0.137 -0.427
H17 0.668 0.182 0.002
H18 -1.417 -0.329 0.066
H19 -2.848 -0.332 -1.797
H20 1.999 -0.013 1.455
H21 -0.754 0.567 -0.399